Geometry (computed, isolated molecules, Å, at the energy minimum)

36
C10H19ClF2N2OS
H -4.1353 -2.1774 0.5655
N -0.3351 0.6430 -0.4149
C 2.2931 0.6736 -1.5553
H 2.9272 0.6382 0.4800
N -0.8276 -1.4910 0.5866
Cl -2.8935 -2.8895 -1.2908
C -2.2397 -1.1681 0.7235
H 1.9000 1.6672 -1.3512
C 2.5984 -0.0914 -0.2594
H -2.7791 -3.2368 1.0246
H 1.7739 3.0111 1.6666
H 1.3314 -1.7857 -0.4345
F -2.3740 1.5813 -2.1382
C 1.4789 -0.9798 0.2865
C 1.1187 1.2837 2.3190
C -3.0801 -2.3847 0.4224
H 0.9050 1.6858 3.3121
C 0.0178 0.3144 1.9474
C -1.0928 1.4068 -2.5520
H -2.4480 -0.8876 1.7587
H 3.2053 0.8094 -2.1345
H 0.0208 -0.4866 2.6886
H -2.5511 -0.3342 0.0859
H -1.0752 -0.6001 -1.8962
H -0.9379 0.8355 2.0176
F -0.4389 2.5767 -2.3135
H 2.0830 0.7713 2.3661
O 1.1622 2.3399 1.3617
H 3.4469 -0.7535 -0.4420
C 0.0950 -0.3570 0.5661
H -0.6987 -2.0327 -0.2600
H 1.8195 -1.4596 1.2068
H -1.0973 1.2327 -3.6258
H 0.1160 1.5350 -0.2684
S 1.1468 -0.1666 -2.6667
C -0.4356 0.2769 -1.7822
SMILES: OCC[C@]1(NCCCl)CCCS[C@H](C(F)F)N1

36
C10H19ClF2N2OS
C 2.9115 0.1897 -0.3407
H 0.6792 1.3002 -1.7973
H 1.6325 -3.2840 -1.2995
C 0.9826 -2.7430 -1.9847
O -3.7737 1.4192 -0.7587
N 0.4355 -1.0301 -0.3946
H -1.4785 -0.8175 4.1754
H -1.1068 0.8822 3.7918
C 0.9533 -1.2521 -1.7210
H -2.1647 -0.5330 -0.3276
H -0.2452 -1.7537 -0.1977
S 2.6861 -0.6454 -1.9249
H -2.0791 -0.3382 1.8608
C -2.4091 1.5779 -0.3958
F 1.3842 -2.9730 -3.2544
H -0.7372 -1.4932 1.9221
H 3.9818 0.3882 -0.2905
F -0.2808 -3.2521 -1.8713
H 2.6136 2.2647 -0.7972
C -1.0193 -0.4478 2.1011
C -1.6014 0.3258 -0.7007
N -0.2455 0.5084 1.3273
H -1.5242 0.1943 -1.7838
H -2.4038 1.7751 0.6735
H 0.7033 0.4914 1.6840
H 0.3567 -0.7993 -2.5209
H -3.8243 1.3228 -1.7113
H -1.9810 2.4513 -0.8931
H 0.1801 2.3488 -0.4847
H 2.1443 1.8153 0.8260
C 2.1167 1.4865 -0.2162
Cl 0.8280 -0.4061 4.1031
C -0.8655 -0.1539 3.5744
C -0.1842 0.2889 -0.1115
C 0.6737 1.4047 -0.7108
H 2.6612 -0.5130 0.4494
SMILES: OCC[C@]1(NCCCl)CCCS[C@@H](C(F)F)N1

25
C7H15NO2
C -0.9340 -0.1799 -1.0227
O 1.7361 -0.8903 1.4135
C -0.5269 0.9252 1.2636
C 1.2818 0.2476 -2.0168
C 0.0678 0.1665 0.0827
H -1.5804 0.6854 -1.1763
H 0.2784 1.2246 1.9374
H -0.5667 -0.0536 -3.1703
H 1.5559 0.9307 -2.8180
H 1.0088 -1.6260 -0.2164
H -0.6804 -1.5311 2.0179
C -1.5750 0.1584 2.0574
H 2.0482 1.0578 -0.1123
H 2.0809 -0.4912 -1.9531
H -2.4025 -0.1366 1.4035
N 0.6007 -1.1257 0.5664
C -0.0805 -0.4432 -2.2785
O -1.0458 -0.9794 2.7236
H 0.0511 -1.5129 -2.4412
H 0.7326 1.9843 -0.8354
H -1.5695 -1.0240 -0.7558
H -0.9807 1.8423 0.8797
C 1.1218 0.9763 -0.6770
H 1.3645 -1.0071 2.2945
H -1.9863 0.8018 2.8334
SMILES: OCCC1(NO)CCCC1